Vibrations, computed (gas phase, harmonic)

**C=C[C@H]1CC[C@@H](C#N)C[C@H]1C(C)C, C12H19N**

Frequencies (harmonic, cm-1): 57, 74, 87, 103, 121, 181, 195, 233, 236, 268, 288, 321, 339, 354, 395, 405, 442, 462, 497, 527, 565, 650, 702, 803, 832, 854, 901, 925, 929, 940, 950, 958, 978, 998, 1023, 1032, 1045, 1077, 1107, 1117, 1133, 1155, 1186, 1194, 1202, 1247, 1266, 1287, 1317, 1322, 1327, 1337, 1344, 1354, 1362, 1376, 1384, 1399, 1405, 1410, 1423, 1469, 1491, 1492, 1496, 1506, 1509, 1512, 1526, 1688, 2288, 2975, 3020, 3021, 3027, 3029, 3032, 3044, 3051, 3057, 3085, 3098, 3099, 3104, 3108, 3125, 3127, 3137, 3149, 3232
Zero-point energy: 7.804 eV
Entropy at 298.15 K (vibrations below 60 cm^-1 counted as 60): 482.0 J/(mol K)
Rotational constants (GHz): 1.056, 0.571, 0.429

**C=C[C@H]1CC[C@@H](C#N)C[C@@H]1C(C)C, C12H19N**

Frequencies (harmonic, cm-1): 57, 61, 82, 93, 159, 186, 215, 238, 249, 258, 283, 304, 326, 359, 396, 420, 430, 474, 539, 580, 593, 654, 696, 785, 809, 851, 880, 925, 936, 942, 948, 959, 976, 1002, 1032, 1036, 1052, 1059, 1090, 1105, 1129, 1156, 1175, 1203, 1221, 1235, 1244, 1293, 1319, 1331, 1334, 1342, 1351, 1369, 1375, 1386, 1391, 1398, 1411, 1418, 1426, 1460, 1486, 1494, 1498, 1503, 1506, 1515, 1519, 1688, 2286, 2986, 3005, 3031, 3033, 3033, 3038, 3041, 3042, 3065, 3086, 3096, 3098, 3106, 3109, 3110, 3111, 3145, 3157, 3240
Zero-point energy: 7.813 eV
Entropy at 298.15 K (vibrations below 60 cm^-1 counted as 60): 480.1 J/(mol K)
Rotational constants (GHz): 0.897, 0.685, 0.508

**CO[C@]1([P@@](C[Si](C)(C)C)C(B(O)O)B(O)O)CC[C@@]1(O)CCO, C12H29B2O7PSi**

Frequencies (harmonic, cm-1): 15, 25, 33, 48, 53, 67, 79, 89, 96, 109, 119, 122, 130, 142, 146, 149, 154, 163, 169, 176, 195, 204, 214, 222, 242, 253, 258, 268, 276, 295, 304, 318, 322, 334, 346, 351, 386, 412, 426, 433, 465, 471, 484, 528, 565, 574, 584, 598, 606, 621, 653, 671, 678, 680, 702, 709, 722, 747, 764, 771, 777, 805, 831, 840, 850, 862, 865, 880, 894, 940, 961, 969, 985, 1000, 1033, 1037, 1038, 1053, 1061, 1067, 1078, 1093, 1100, 1117, 1126, 1154, 1175, 1180, 1202, 1218, 1226, 1232, 1248, 1265, 1277, 1286, 1286, 1293, 1296, 1327, 1332, 1360, 1370, 1393, 1399, 1410, 1422, 1457, 1458, 1461, 1464, 1468, 1470, 1474, 1478, 1481, 1486, 1503, 1507, 1516, 1537, 3014, 3017, 3019, 3023, 3024, 3028, 3028, 3034, 3072, 3074, 3079, 3098, 3101, 3104, 3105, 3106, 3107, 3107, 3109, 3112, 3135, 3143, 3148, 3737, 3802, 3846, 3856, 3860, 3867
Zero-point energy: 11.646 eV
Entropy at 298.15 K (vibrations below 60 cm^-1 counted as 60): 788.4 J/(mol K)
Rotational constants (GHz): 0.291, 0.164, 0.156

**O=C(N[C@H]1C[C@H]1[N+](=O)[O-])[C@@H]1CCCCCNC1, C11H19N3O3**

Frequencies (harmonic, cm-1): 24, 44, 66, 69, 87, 124, 145, 182, 223, 234, 249, 282, 293, 296, 305, 377, 404, 409, 452, 484, 514, 526, 598, 661, 672, 683, 746, 765, 784, 795, 806, 829, 839, 855, 870, 881, 899, 924, 958, 973, 992, 1015, 1033, 1069, 1087, 1093, 1106, 1123, 1130, 1139, 1149, 1167, 1185, 1205, 1227, 1243, 1269, 1273, 1299, 1310, 1322, 1346, 1353, 1358, 1372, 1382, 1395, 1400, 1405, 1409, 1412, 1429, 1480, 1481, 1488, 1492, 1500, 1501, 1511, 1526, 1566, 1595, 1751, 2952, 3022, 3031, 3032, 3040, 3046, 3060, 3069, 3074, 3076, 3077, 3086, 3094, 3156, 3205, 3248, 3256, 3496, 3544
Zero-point energy: 8.461 eV
Entropy at 298.15 K (vibrations below 60 cm^-1 counted as 60): 530.4 J/(mol K)
Rotational constants (GHz): 0.827, 0.298, 0.259

**O=C(N[C@H]1C[C@@H]1[N+](=O)[O-])[C@H]1CCCCCNC1, C11H19N3O3**

Frequencies (harmonic, cm-1): 20, 30, 43, 53, 77, 96, 123, 164, 208, 220, 237, 259, 281, 293, 310, 343, 388, 395, 430, 443, 466, 497, 513, 553, 690, 708, 726, 742, 781, 786, 812, 838, 848, 868, 884, 888, 952, 960, 964, 1001, 1021, 1032, 1032, 1046, 1067, 1084, 1102, 1122, 1128, 1130, 1159, 1171, 1184, 1209, 1226, 1244, 1252, 1284, 1290, 1298, 1312, 1326, 1341, 1354, 1374, 1385, 1392, 1400, 1406, 1410, 1424, 1436, 1477, 1484, 1485, 1490, 1495, 1502, 1507, 1513, 1520, 1609, 1758, 2949, 2951, 2997, 3029, 3034, 3036, 3049, 3057, 3060, 3082, 3083, 3098, 3102, 3159, 3175, 3254, 3263, 3565, 3634
Zero-point energy: 8.428 eV
Entropy at 298.15 K (vibrations below 60 cm^-1 counted as 60): 545.5 J/(mol K)
Rotational constants (GHz): 1.194, 0.185, 0.174

**C[C@H]([C@H]1CCNC1)[C@@]1([Si](C)(C)C)CCSC1, C13H27NSSi**

Frequencies (harmonic, cm-1): 40, 49, 86, 109, 113, 118, 145, 167, 171, 187, 195, 203, 210, 215, 232, 239, 250, 256, 258, 307, 327, 351, 396, 431, 466, 494, 544, 587, 640, 681, 688, 692, 694, 696, 714, 741, 768, 772, 804, 821, 838, 857, 861, 862, 875, 913, 919, 942, 945, 970, 976, 990, 1011, 1028, 1039, 1064, 1074, 1103, 1124, 1135, 1154, 1181, 1196, 1220, 1236, 1249, 1280, 1284, 1286, 1289, 1294, 1297, 1303, 1324, 1329, 1344, 1347, 1359, 1367, 1394, 1412, 1460, 1461, 1462, 1470, 1471, 1474, 1480, 1484, 1496, 1498, 1505, 1508, 1512, 1524, 1539, 3000, 3007, 3020, 3025, 3026, 3026, 3040, 3041, 3056, 3057, 3065, 3082, 3095, 3100, 3102, 3105, 3115, 3115, 3118, 3118, 3122, 3130, 3134, 3135, 3142, 3144, 3511
Zero-point energy: 10.446 eV
Entropy at 298.15 K (vibrations below 60 cm^-1 counted as 60): 583.4 J/(mol K)
Rotational constants (GHz): 0.512, 0.358, 0.280